Proton affinities of NCCC(=O)CCN (computed, isolated molecules, 298.15 K, machine-learned potential, ±0.5 kcal/mol)

ion formed: atom, proton affinity (kcal/mol)
NCCC(=O)CC[NH3+]: N, 231.5